Electron affinities of radicals (computed, gas phase, 298.15 K, ±2 kJ/mol):

| radical | anion | electron affinity (kJ/mol) |
| --- | --- | --- |
| Cc1ccnc([N]N)n1 | Cc1ccnc([N-]N)n1 | 151 |